# Proton affinities (calculated, gas phase, 298.15 K, ±0.02 eV)

## N#CCCC(=O)OC(=O)CC1CCC1

| ion formed | atom | proton affinity (eV) |
| --- | --- | --- |
| N#CCCC(=O)OC(=[OH+])CC1CCC1 | O | 8.616 |
| N#CCCC(=[OH+])OC(=O)CC1CCC1 | O | 8.592 |
| [NH+]#CCCC(=O)OC(=O)CC1CCC1 | N | 8.165 |

## CC(=O)COC(=O)NCN

| ion formed | atom | proton affinity (eV) |
| --- | --- | --- |
| CC(=O)COC(=O)NC[NH3+] | N | 9.786 |
| CC(=O)COC(=[OH+])NCN | O | 9.473 |

## O=CCN(C=O)CCCl

| ion formed | atom | proton affinity (eV) |
| --- | --- | --- |
| O=CCN(C=[OH+])CCCl | O | 9.057 |

## C=CCNC(=O)NCO

| ion formed | atom | proton affinity (eV) |
| --- | --- | --- |
| C=CCNC(=[OH+])NCO | O | 9.442 |

## NS(=O)(=O)Cc1ccc(Cl)cc1

| ion formed | atom | proton affinity (eV) |
| --- | --- | --- |
| NS(=O)(=[OH+])Cc1ccc(Cl)cc1 | O | 8.325 |

## CCNCC(C)C

| ion formed | atom | proton affinity (eV) |
| --- | --- | --- |
| CC[NH2+]CC(C)C | N | 9.956 |